## Bonds broken and formed (calculated, isolated molecules, 298.15 K, bond dissociation enthalpies in kJ/mol, machine-learned potential, ±1.8 kJ/mol)

CCC1CO1 + ClCl → CC(Cl)C1CO1 + Cl
Broken: C-H in CCC1CO1 404.5, Cl-Cl in ClCl 242.0
Formed: C-Cl in CC(Cl)C1CO1 344.4, H-Cl in Cl 431.1
ΔH = 646.5 - 775.5 = -129.0 kJ/mol

CC(=O)Nc1ccncc1C(N)=O + O → CC(=O)Nc1ccncc1C(=O)O + N
Broken: C-N in CC(=O)Nc1ccncc1C(N)=O 416.4, O-H in O 496.4
Formed: C-O in CC(=O)Nc1ccncc1C(=O)O 459.7, N-H in N 448.6
ΔH = 912.8 - 908.3 = 4.5 kJ/mol

C1CCNC1 + O → OC1CCNC1 + [H][H]
Broken: C-H in C1CCNC1 407.0, O-H in O 496.4
Formed: C-O in OC1CCNC1 397.1, H-H in [H][H] 435.4
ΔH = 903.4 - 832.5 = 70.9 kJ/mol